Reaction thermochemistry, calculated (gas phase, 298.15 K, ±0.7 kcal/mol):

reaction: type | ΔH (kcal/mol)
OC(O)(CCCl)Cc1ccccc1 + chlorine, ClCl ⇌ OC(O)(CCCl)Cc1ccccc1Cl + hydrogen chloride, Cl: chlorination of the aromatic ring | -29.3
OC(O)(CCCl)Cc1ccccc1 + chlorine, ClCl ⇌ OC(O)(Cc1ccccc1)C(Cl)CCl + hydrogen chloride, Cl: chlorination of a saturated carbon | -27.1
OC(O)(CCCl)Cc1ccccc1 ⇌ OC(=Cc1ccccc1)CCCl + water, O: loss of water | 14.2
OC(O)(CCCl)Cc1ccccc1 ⇌ OC(=CCCl)Cc1ccccc1 + water, O: loss of water | 18.2
CC(=O)Sc1nnn[nH]1 + methane, C ⇌ ethane, CC + O=CSc1nnn[nH]1: exchange of groups with methane | 11.2
CC(=O)Sc1nnn[nH]1 + chlorine, ClCl ⇌ O=C(CCl)Sc1nnn[nH]1 + hydrogen chloride, Cl: chlorination of a saturated carbon | -21.3
CC(=O)Sc1nnn[nH]1 + hydrogen peroxide, OO ⇌ CC(=O)S(=O)c1nnn[nH]1 + water, O: oxidation of the sulfur atom with hydrogen peroxide | -35.5
Cc1ccc(CC(=O)CO)cc1 + methanol, CO ⇌ COC(O)(CO)Cc1ccc(C)cc1: addition of methanol to the carbonyl group | -9.3
Cc1ccc(CC(=O)CO)cc1 + methane, C ⇌ CCc1ccc(C)cc1 + O=CCO: exchange of groups with methane | 10.2
Cc1ccc(CC(=O)CO)cc1 + water, O ⇌ Cc1ccc(CC(O)(O)CO)cc1: hydration of the carbonyl group | -7.8
Cc1ccc(CC(=O)CO)cc1 + chlorine, ClCl ⇌ Cc1ccc(CC(=O)CO)c(Cl)c1 + hydrogen chloride, Cl: chlorination of the aromatic ring | -30.1